## Computed enthalpies of isomers (isolated molecules, 298.15 K)

### C7H16N2O (±0.8 kJ/mol)

isomer	enthalpy above the lowest of these (kJ/mol)
CC(C)C/C(=N\O)N(C)C	0
CC(C)C/C(=N/O)N(C)C	17

### C13H14N2 (±3 kJ/mol)

isomer	enthalpy above the lowest of these (kJ/mol)
CC#C[C@@](N)(C#N)CCc1ccccc1	148
CN(C)c1ccc(-c2ccccc2)nc1	0

### C7H8BF3N2O3 (±3 kJ/mol)

isomer	enthalpy above the lowest of these (kJ/mol)
CC(=O)N[C@@H]1C[C@@]1(B(O)OC#N)C(F)(F)F	25
C[C@@](O)(c1ccnnc1B(O)O)C(F)(F)F	0

### C12H14FNO (±1 kJ/mol)

isomer	enthalpy above the lowest of these (kJ/mol)
O/N=C(/CC1CCC1)c1ccc(F)cc1	6
O/N=C(\CC1CCC1)c1ccc(F)cc1	0

### C5H5ClN2O2S (±2 kJ/mol)

isomer	enthalpy above the lowest of these (kJ/mol)
CS(=O)(=O)c1cnc(Cl)nc1	21
CS(=O)(=O)c1ccc(Cl)nn1	114
CS(=O)(=O)c1nccc(Cl)n1	28
CS(=O)(=O)c1ccnc(Cl)n1	20
CS(=O)(=O)c1ncc(Cl)cn1	41
CS(=O)(=O)c1cnc(Cl)cn1	38
CS(=O)(=O)c1cncc(Cl)n1	42
NS(=O)(=O)c1ncccc1Cl	0

### C3H6N2O2S (±1.5 kJ/mol)

isomer	enthalpy above the lowest of these (kJ/mol)
NCCC(=S)[N+](=O)[O-]	278
CS[N@@]1C[C@@H]1[N+](=O)[O-]	362
CS(=O)(=O)NCC#N	0

### C21H32O3 (±4 kJ/mol)

isomer	enthalpy above the lowest of these (kJ/mol)
Oc1ccccc1CO[C@@H](O)[C@@H]1CCCC[C@H]2CCCCCC[C@@H]21	31
CO[C@@H](O)c1ccc(C)cc1OCC[C@@H]1CC[C@H]2CCCC[C@@H]2C1	0

### C9H20NO4PS (±3 kJ/mol)

isomer	enthalpy above the lowest of these (kJ/mol)
CCOC[P@@](C)[C@@]1(S(C)(=O)=O)CCO[C@H]1N	42
CC[C@@]1(S(=O)(=O)N[P@@](C)COC)CCCO1	0